Enthalpies of isomers of C8H13NO, computed (isolated molecules, 298.15 K, from a machine-learned potential, ±0.02 eV)

{"isomer": "C#CC[C@](N)(O)C1CCC1", "enthalpy_above_the_lowest_of_these_ev": 0.000}
{"isomer": "C#C[C@](N)(O)CC1CCC1", "enthalpy_above_the_lowest_of_these_ev": 0.277}